A distorted molecule, computed positions (Å) and forces (kJ/mol/Å, ±0.9). Atoms in the order of the SMILES, hydrogens last

CC(C)[C@H]1C[C@H]1/C=C/C#N

Energy above the relaxed shape: 129.9 kJ/mol

23
positions, forces
C 0.444 -1.873 0.686 170.0 -14.6 41.3
C -0.366 -0.643 1.038 -224.6 -217.5 -22.2
C -1.361 -1.051 2.188 -186.3 -17.5 -446.3
C -1.096 -0.110 -0.220 78.7 -303.5 316.6
C -1.461 1.254 -0.228 -257.4 232.7 -119.6
C -0.419 0.744 -1.194 -304.1 -69.7 -113.5
C 0.875 1.114 -1.074 416.7 173.0 371.2
C 1.769 1.274 -2.002 207.1 -6.9 -484.8
C 3.185 1.692 -1.899 -562.4 -160.7 20.2
N 4.222 2.078 -1.698 388.9 128.8 45.1
H 1.076 -2.260 1.525 -68.0 42.1 -25.2
H 1.195 -1.527 -0.024 1.9 -44.1 -47.5
H -0.088 -2.756 0.312 -21.3 56.0 -12.2
H 0.251 0.090 1.438 125.4 136.4 51.6
H -2.097 -0.275 2.318 11.7 53.2 86.4
H -2.025 -1.884 1.763 107.6 65.8 69.9
H -0.808 -1.388 2.984 78.9 -49.8 208.4
H -1.790 -0.844 -0.569 -31.6 -19.4 -47.5
H -2.454 1.493 -0.690 108.6 3.9 52.0
H -1.159 1.921 0.558 18.8 6.2 16.7
H -0.723 0.561 -2.192 -46.6 8.9 -83.8
H 1.288 1.377 -0.078 -61.9 -32.9 -29.9
H 1.463 1.066 -3.088 49.8 30.0 153.2